## Calculated geometry (gas phase, Å, at the energy minimum)

34
C11H17NO5
H -2.573 0.149 -1.712
H 0.352 -1.450 1.548
C 1.191 -0.989 1.021
H 2.010 -0.128 2.836
O -3.906 1.537 0.928
H -2.226 0.599 1.509
C 2.236 -3.205 0.542
O -2.385 3.217 -0.691
O 2.764 -1.979 2.566
C -3.190 2.736 -1.775
C 3.291 -2.840 1.571
H -1.066 2.660 0.726
H 3.657 -3.720 2.095
C 2.329 -0.756 2.008
C 0.714 0.313 0.440
H 2.423 -1.443 -0.682
O 1.263 1.378 0.562
O -0.426 0.141 -0.265
C 1.653 -1.944 -0.087
H 2.676 -3.845 -0.225
H -1.199 0.284 -2.808
N -2.463 1.955 -2.734
H 4.141 -2.350 1.079
H -1.779 2.536 -3.203
C -0.939 1.305 -0.932
H -0.106 1.903 -1.299
C -1.760 2.185 0.027
H -4.003 2.131 -1.376
C -1.804 0.830 -2.086
H -3.587 3.628 -2.247
H 0.824 -2.180 -0.752
C -2.714 1.368 0.884
H 1.444 -3.772 1.034
H 3.158 -0.253 1.498
SMILES: O=C[C@@H]1OCNC[C@@H]1OC(=O)[C@H]1CCCOC1

34
C11H17NO5
H -0.297 -1.499 1.763
O -2.299 -1.467 2.322
H 1.011 2.465 -1.392
H -0.189 1.568 -3.424
H 3.191 -1.219 -1.326
H -2.035 0.960 4.411
H 2.819 -0.336 -3.599
H -2.871 -1.228 4.238
H -1.003 2.091 2.579
C -2.064 -0.900 3.590
H -2.658 -1.775 -0.187
O -1.398 0.807 -1.336
N -2.075 0.542 3.492
C 2.219 0.701 -1.106
C 2.233 -0.753 -1.564
C 1.992 -0.822 -3.062
H 1.578 1.691 -3.605
O -0.063 0.750 0.473
H -1.103 -1.288 3.967
H -2.107 0.773 0.830
H 1.451 -1.320 -1.056
O 0.770 -0.197 -3.417
H 3.064 1.230 -1.553
C -0.308 0.938 -0.847
C -1.190 0.396 1.277
C -1.597 -1.812 0.107
C 0.937 1.389 -1.584
H 2.318 0.778 -0.026
C -0.981 1.005 2.651
H 0.009 0.700 3.020
O -0.763 -2.363 -0.566
C -1.268 -1.127 1.414
H 1.913 -1.850 -3.405
C 0.764 1.173 -3.082
SMILES: O=C[C@@H]1OCNC[C@H]1OC(=O)[C@H]1CCCOC1